## Calculated enthalpies of isomers (isolated molecules, 298.15 K)

### C8H9NO3 (±0.9 kJ/mol)

isomer,ΔH relative to the lowest isomer listed (kJ/mol)
NC(=O)/C=C/[C@H](O)c1ccco1,0.0
NC(=O)/C=C\[C@H](O)c1ccco1,0.4

### C6H8O4 (±0.8 kJ/mol)

isomer,ΔH relative to the lowest isomer listed (kJ/mol)
CC(=O)[C@H]1C[C@@H](O)OC1=O,0.0
CC(=O)[C@H]1C[C@H](O)OC1=O,6.9

### C15H15N3O5 (±4 kJ/mol)

isomer,ΔH relative to the lowest isomer listed (kJ/mol)
COC(=O)c1cccc(CCOC(=O)n2ccnc2/C=N\O)c1,0.0
O=C(O)[C@]1(Oc2ccc3cnccc3n2)CCCO[C@H]1/C=N/O,29.7

### C13H16N2O3 (±1.2 kJ/mol)

isomer,ΔH relative to the lowest isomer listed (kJ/mol)
C=C[C@H](N/C=C/COC)c1ccc([N+](=O)[O-])cc1,0.0
C=C[C@H](N/C=C\COC)c1ccc([N+](=O)[O-])cc1,1.6

### C11H13NO4 (±3 kJ/mol)

isomer,ΔH relative to the lowest isomer listed (kJ/mol)
Nc1ccc(C[C@H](CC(=O)O)C(=O)O)cc1,0.0
NC(=O)COC(=O)[C@H](O)Cc1ccccc1,65.9
CC(=O)Oc1cccc(C(=O)NCCO)c1,87.9
CC(=O)O[C@H](N)C(=O)OCc1ccccc1,92.5
COc1ccc([C@H](O)C(=O)CC(N)=O)cc1,136.1

### C6H11ClNP (±0.8 kJ/mol)

isomer,ΔH relative to the lowest isomer listed (kJ/mol)
CP(C)/N=C/C=C/CCl,0.0
CP(C)/N=C/C=C\CCl,6.2
CP(C)/N=C\C=C\CCl,8.3
CP(C)/N=C\C=C/CCl,17.2

### C11H20N2Si (±1 kJ/mol)

isomer,ΔH relative to the lowest isomer listed (kJ/mol)
C=C[C@H]1NCCC[C@@H]1[Si](C)(C)CC#N,0.0
C=C[C@H]1NCCC[C@H]1[Si](C)(C)CC#N,9.0

### C9H12F2O2 (±1 kJ/mol)

isomer,ΔH relative to the lowest isomer listed (kJ/mol)
C=C[C@H](OC/C=C/C(F)F)C(C)=O,0.0
C=C[C@H](OC/C=C\C(F)F)C(C)=O,7.6